Bond lengths and angles (calculated, gas phase, atoms numbered as in the SMILES, hydrogens last)

CC(=O)C[C@@H](F)CCO

bond	length (Å)
C1-C2	1.504
C2=O3	1.215
C2-C4	1.511
C4-C5	1.518
C5-F6	1.399
C5-C7	1.513
C7-C8	1.521
C8-O9	1.412

angle	value (degrees)
C1-C2-O3	121.3
C1-C2-C4	116.2
O3-C2-C4	122.5
C2-C4-C5	115.1
C4-C5-F6	106.9
C4-C5-C7	115.1
F6-C5-C7	107.3
C5-C7-C8	114.4
C7-C8-O9	112.8

CC(=O)n1cnnc1C/C=N/c1ccccn1

bond	length (Å)
C1-C2	1.501
C2=O3	1.202
C2-N4	1.412
N4:C5	1.378
C5:N6	1.295
N6:N7	1.393
N7:C8	1.300
C8-C9	1.484
C9-C10	1.499
C10=N11	1.271
N11-C12	1.415
C12:C13	1.395
C13:C14	1.385
C14:C15	1.390
C15:C16	1.389
C16:N17	1.335
C8:N4	1.383
N17:C12	1.333

angle	value (degrees)
C1-C2-O3	124.2
C1-C2-N4	115.2
O3-C2-N4	120.7
C2-N4-C5	128.1
C2-N4-C8	128.1
C5-N4-C8	103.8
N4-C5-N6	111.2
C5-N6-N7	106.9
N6-N7-C8	108.0
N7-C8-C9	124.0
N7-C8-N4	110.1
C9-C8-N4	125.8
C8-C9-C10	113.3
C9-C10-N11	121.4

C=C(/C=C/S(C)(=O)=O)OC

bond	length (Å)
C1=C2	1.343
C2-C3	1.458
C3=C4	1.335
C4-S5	1.751
S5-C6	1.766
S5=O7	1.433
S5=O8	1.434
C2-O9	1.354
O9-C10	1.416

angle	value (degrees)
C1-C2-C3	121.2
C1-C2-O9	126.0
C3-C2-O9	112.8
C2-C3-C4	123.7
C3-C4-S5	119.9
C4-S5-C6	103.3
C4-S5-O7	107.7
C4-S5-O8	108.6
C6-S5-O7	107.6
C6-S5-O8	107.9
O7-S5-O8	120.4
C2-O9-C10	116.2